**Conformers (computed, isolated molecules, atoms numbered as in the SMILES, hydrogens last, from a machine-learned potential, ±0.4 kJ/mol)**

CC/C=N\C(=O)CN:

| conformer | shape | energy above the lowest (kJ/mol) |
| --- | --- | --- |
| 1 | C1-C2-C3-N4 -104°; C3-N4-C5-O6 74°; N4-C5-C7-N8 -176°; C5-C7-N8-H17 -53° | 0.00 |
| 2 | C1-C2-C3-N4 125°; C3-N4-C5-O6 81°; N4-C5-C7-N8 -173°; C5-C7-N8-H17 65° | 1.30 |
| 3 | C1-C2-C3-N4 104°; C3-N4-C5-O6 -72°; N4-C5-C7-N8 -167°; C5-C7-N8-H17 -33° | 3.07 |
| 4 | C1-C2-C3-N4 117°; C3-N4-C5-O6 81°; N4-C5-C7-N8 35°; C5-C7-N8-H17 173° | 5.59 |

18
CC/C=N\C(=O)CN conformer 1, 0.00 kJ/mol
C -1.027 2.505 0.165
C -0.633 1.366 -0.777
C -1.485 0.162 -0.519
N -1.147 -0.900 0.093
C 0.145 -1.036 0.621
O 0.507 -0.462 1.622
C 1.008 -2.038 -0.127
N 2.314 -2.279 0.443
H -2.085 2.747 0.066
H -0.455 3.402 -0.061
H -0.835 2.220 1.197
H -0.776 1.678 -1.813
H 0.420 1.122 -0.639
H -2.517 0.216 -0.863
H 0.451 -2.972 -0.198
H 1.111 -1.675 -1.153
H 2.795 -1.398 0.568
H 2.209 -2.659 1.374

18
CC/C=N\C(=O)CN conformer 2, 1.30 kJ/mol
C 2.374 -0.481 -1.026
C 1.128 -1.190 -0.500
C 0.925 -0.911 0.957
N -0.110 -0.435 1.520
C -1.262 -0.128 0.784
O -2.076 -0.960 0.460
C -1.433 1.358 0.512
N -2.686 1.732 -0.102
H 2.560 -0.748 -2.064
H 3.254 -0.757 -0.446
H 2.261 0.601 -0.969
H 0.243 -0.907 -1.069
H 1.247 -2.270 -0.616
H 1.772 -1.133 1.606
H -0.600 1.662 -0.128
H -1.299 1.894 1.451
H -3.445 1.530 0.536
H -2.854 1.143 -0.907

18
CC/C=N\C(=O)CN conformer 3, 3.07 kJ/mol
C 1.598 -1.265 -1.816
C 0.367 -1.408 -0.918
C 0.761 -1.300 0.523
N 0.590 -0.303 1.294
C 0.002 0.872 0.810
O 0.571 1.631 0.059
C -1.348 1.176 1.416
N -2.013 2.208 0.647
H 1.328 -1.420 -2.858
H 2.360 -1.998 -1.553
H 2.025 -0.270 -1.709
H -0.369 -0.645 -1.169
H -0.091 -2.386 -1.074
H 1.273 -2.159 0.952
H -1.152 1.433 2.464
H -1.934 0.254 1.427
H -1.315 2.846 0.286
H -2.654 2.734 1.223

18
CC/C=N\C(=O)CN conformer 4, 5.59 kJ/mol
C -1.803 1.112 -0.941
C -1.657 0.186 0.266
C -1.007 -1.099 -0.138
N 0.106 -1.564 0.260
C 0.876 -0.905 1.224
O 0.662 -0.991 2.411
C 2.101 -0.207 0.668
N 1.853 0.351 -0.657
H -2.345 2.015 -0.667
H -2.353 0.622 -1.745
H -0.822 1.394 -1.317
H -1.083 0.665 1.057
H -2.643 -0.050 0.672
H -1.540 -1.691 -0.882
H 2.920 -0.935 0.710
H 2.341 0.595 1.362
H 2.649 0.899 -0.952
H 1.744 -0.396 -1.331

CC[C@@H]1Cc2nc([C@@H](O)C#N)c(N)cc2S1:

| conformer | shape | energy above the lowest (kJ/mol) |
| --- | --- | --- |
| 1 | C1-C2-C3-C4 -178°; N6-C7-C8-O9 -6°; C7-C8-O9-H26 9°; C7-C12-N13-H27 44°; hydrogen bond O9-H···N6 1.94 Å | 0.00 |
| 2 | C1-C2-C3-C4 -180°; N6-C7-C8-O9 -5°; C7-C8-O9-H26 8°; C7-C12-N13-H27 44°; hydrogen bond O9-H···N6 1.93 Å | 0.57 |
| 3 | C1-C2-C3-C4 56°; N6-C7-C8-O9 -6°; C7-C8-O9-H26 9°; C7-C12-N13-H27 173°; hydrogen bond O9-H···N6 1.94 Å | 1.42 |
| 4 | C1-C2-C3-C4 -64°; N6-C7-C8-O9 -5°; C7-C8-O9-H26 8°; C7-C12-N13-H27 173°; hydrogen bond O9-H···N6 1.93 Å | 1.71 |
| 5 | C1-C2-C3-C4 -71°; N6-C7-C8-O9 -6°; C7-C8-O9-H26 9°; C7-C12-N13-H27 172°; hydrogen bond O9-H···N6 1.94 Å | 2.12 |

CC[C@@H]1Cc2nc([C@H](O)C#N)c(N)cc2S1:

| conformer | shape | energy above the lowest (kJ/mol) |
| --- | --- | --- |
| 1 | C1-C2-C3-C4 -178°; N6-C7-C8-O9 5°; C7-C8-O9-H26 -8°; C7-C12-N13-H27 -45°; hydrogen bond O9-H···N6 1.93 Å | 0.00 |
| 2 | C1-C2-C3-C4 -179°; N6-C7-C8-O9 6°; C7-C8-O9-H26 -9°; C7-C12-N13-H27 -172°; hydrogen bond O9-H···N6 1.93 Å | 1.07 |
| 3 | C1-C2-C3-C4 56°; N6-C7-C8-O9 5°; C7-C8-O9-H26 -8°; C7-C12-N13-H27 -172°; hydrogen bond O9-H···N6 1.93 Å | 1.49 |
| 4 | C1-C2-C3-C4 -70°; N6-C7-C8-O9 5°; C7-C8-O9-H26 -8°; C7-C12-N13-H27 -173°; hydrogen bond O9-H···N6 1.93 Å | 2.11 |
| 5 | C1-C2-C3-C4 -64°; N6-C7-C8-O9 6°; C7-C8-O9-H26 -9°; C7-C12-N13-H27 -44°; hydrogen bond O9-H···N6 1.94 Å | 2.18 |

C=C/C=C(/C(=O)O)C(=O)Cl:

| conformer | shape | energy above the lowest (kJ/mol) |
| --- | --- | --- |
| 1 | C1-C2-C3-C4 -180°; C3-C4-C5-O6 -12°; C4-C5-O7-H15 -179°; C3-C4-C8-O9 -53° | 0.00 |
| 2 | C1-C2-C3-C4 179°; C3-C4-C5-O6 -166°; C4-C5-O7-H15 -177°; C3-C4-C8-O9 51° | 0.99 |
| 3 | C1-C2-C3-C4 -179°; C3-C4-C5-O6 19°; C4-C5-O7-H15 1°; C3-C4-C8-O9 149°; hydrogen bond O7-H···O9 1.79 Å | 6.18 |
| 4 | C1-C2-C3-C4 37°; C3-C4-C5-O6 3°; C4-C5-O7-H15 179°; C3-C4-C8-O9 -100° | 15.02 |
| 5 | C1-C2-C3-C4 -43°; C3-C4-C5-O6 22°; C4-C5-O7-H15 2°; C3-C4-C8-O9 140°; hydrogen bond O7-H···O9 1.84 Å | 23.59 |

15
C=C/C=C(/C(=O)O)C(=O)Cl conformer 1, 0.00 kJ/mol
C -1.869 1.345 1.871
C -1.205 0.344 1.277
C -0.253 0.606 0.221
C 0.469 -0.309 -0.455
C 1.412 0.167 -1.498
O 1.437 1.287 -1.936
O 2.282 -0.789 -1.862
C 0.331 -1.759 -0.161
O 0.432 -2.274 0.904
Cl -0.135 -2.710 -1.586
H -2.580 1.155 2.661
H -1.708 2.373 1.577
H -1.366 -0.678 1.590
H -0.111 1.638 -0.079
H 2.864 -0.396 -2.525

15
C=C/C=C(/C(=O)O)C(=O)Cl conformer 2, 0.99 kJ/mol
C 2.788 0.600 -0.335
C 1.652 -0.091 -0.498
C 0.430 0.321 0.159
C -0.772 -0.282 0.059
C -1.954 0.188 0.814
O -2.962 -0.454 0.950
O -1.772 1.399 1.375
C -0.953 -1.492 -0.788
O -0.285 -2.473 -0.756
Cl -2.239 -1.307 -1.990
H 2.822 1.480 0.293
H 3.703 0.298 -0.822
H 1.635 -0.976 -1.118
H 0.484 1.208 0.778
H -2.577 1.581 1.876

15
C=C/C=C(/C(=O)O)C(=O)Cl conformer 3, 6.18 kJ/mol
C 2.367 -0.068 1.705
C 1.327 -0.556 1.012
C 0.501 0.340 0.235
C -0.593 0.105 -0.526
C -1.274 1.348 -1.072
O -0.697 2.399 -1.120
O -2.535 1.227 -1.485
C -1.210 -1.204 -0.802
O -2.381 -1.377 -1.002
Cl -0.128 -2.585 -0.942
H 2.608 0.986 1.682
H 2.994 -0.713 2.302
H 1.102 -1.609 1.050
H 0.761 1.391 0.305
H -2.841 0.316 -1.341

15
C=C/C=C(/C(=O)O)C(=O)Cl conformer 4, 15.02 kJ/mol
C -1.746 -1.721 0.482
C -0.894 -1.134 1.329
C 0.317 -0.419 0.941
C 0.480 0.363 -0.136
C 1.795 1.020 -0.355
O 2.764 0.869 0.339
O 1.765 1.830 -1.427
C -0.593 0.634 -1.136
O -0.711 0.112 -2.194
Cl -1.725 1.891 -0.600
H -2.617 -2.240 0.854
H -1.584 -1.726 -0.587
H -1.068 -1.215 2.395
H 1.178 -0.495 1.595
H 2.640 2.231 -1.500

CC/C=C/[C@@H]1C[C@@H]1N(C)C:

| conformer | shape | energy above the lowest (kJ/mol) |
| --- | --- | --- |
| 1 | C1-C2-C3-C4 118°; C3-C4-C5-C6 -145°; C6-C7-N8-C9 83° | 0.00 |
| 2 | C1-C2-C3-C4 1°; C3-C4-C5-C6 -144°; C6-C7-N8-C9 -153° | 0.47 |
| 3 | C1-C2-C3-C4 120°; C3-C4-C5-C6 -14°; C6-C7-N8-C9 -153° | 9.48 |

CC/C=C/[C@@H]1C[C@H]1N(C)C:

| conformer | shape | energy above the lowest (kJ/mol) |
| --- | --- | --- |
| 1 | C1-C2-C3-C4 119°; C3-C4-C5-C6 -19°; C6-C7-N8-C9 -83° | 0.00 |
| 2 | C1-C2-C3-C4 0°; C3-C4-C5-C6 -21°; C6-C7-N8-C9 -83° | 0.86 |
| 3 | C1-C2-C3-C4 119°; C3-C4-C5-C6 96°; C6-C7-N8-C9 -84° | 1.31 |
| 4 | C1-C2-C3-C4 -119°; C3-C4-C5-C6 96°; C6-C7-N8-C9 -84° | 1.44 |
| 5 | C1-C2-C3-C4 2°; C3-C4-C5-C6 25°; C6-C7-N8-C9 -82° | 3.17 |